Bond lengths and angles of C#C/C=C\[C@@H](O)c1ccc(C#N)cc1, calculated (gas phase, atoms numbered as in the SMILES, hydrogens last)

| bond | length (Å) |
| --- | --- |
| C1#C2 | 1.208 |
| C2-C3 | 1.427 |
| C3=C4 | 1.340 |
| C4-C5 | 1.501 |
| C5-O6 | 1.420 |
| C5-C7 | 1.510 |
| C7:C8 | 1.396 |
| C8:C9 | 1.384 |
| C9:C10 | 1.398 |
| C10-C11 | 1.434 |
| C11#N12 | 1.158 |
| C10:C13 | 1.394 |
| C13:C14 | 1.390 |
| C14:C7 | 1.391 |

| angle | value (degrees) |
| --- | --- |
| C1-C2-C3 | 178.6 |
| C2-C3-C4 | 124.0 |
| C3-C4-C5 | 124.8 |
| C4-C5-O6 | 110.5 |
| C4-C5-C7 | 110.0 |
| O6-C5-C7 | 108.4 |
| C5-C7-C8 | 118.6 |
| C5-C7-C14 | 121.7 |
| C8-C7-C14 | 119.7 |
| C7-C8-C9 | 120.5 |
| C8-C9-C10 | 119.5 |
| C9-C10-C11 | 119.9 |
| C9-C10-C13 | 120.2 |
| C11-C10-C13 | 120.0 |